**Bonds broken and formed, computed (isolated molecules, 298.15 K, bond dissociation enthalpies in kcal/mol, ±0.5 kcal/mol)**

CCC1(C)OCCO1 + water, O → CC1(CCO)OCCO1 + hydrogen, [H][H]; broken C-H in CCC1(C)OCCO1 101.7, O-H in water, O 118.6; formed C-O in CC1(CCO)OCCO1 95.8, H-H in hydrogen, [H][H] 104.1; ΔH 220.3 - 199.9 = 20.4 kcal/mol

NNC1CCCCN1 + chloromethane, CCl → methane, C + NNC1CCC(Cl)CN1; broken H-C in NNC1CCCCN1 99.5, C-Cl in chloromethane, CCl 83.6; formed H-C in methane, C 104.7, C-Cl in NNC1CCC(Cl)CN1 86.4; ΔH 183.1 - 191.1 = -8.0 kcal/mol